Calculated proton affinities of C#Cc1ccncc1N (gas phase, 298.15 K, ±2 kJ/mol):

ion formed	atom	proton affinity (kJ/mol)
C#Cc1cc[nH+]cc1N	N	953